# Enthalpies of homolysis (computed, isolated molecules, 298.15 K, ±2 kJ/mol)

## CCC1CCCCC1[N+](=O)[O-]

bond: radicals formed | enthalpy of homolysis (kJ/mol)
- C-C: [CH3] + [CH2]C1CCCCC1[N+](=O)[O-] | 376
- C-C: [CH2]C + O=[N+]([O-])C1[CH]CCCC1 | 371
- C-H: [CH2]CC1CCCCC1[N+](=O)[O-] + [H] | 424
- C-H: C[CH]C1CCCCC1[N+](=O)[O-] + [H] | 413
- C-H: CC[C]1CCCCC1[N+](=O)[O-] + [H] | 407
- C-H: CCC1[CH]CCCC1[N+](=O)[O-] + [H] | 414
- C-H: CCC1C[CH]CCC1[N+](=O)[O-] + [H] | 416
- C-H: CCC1CC[CH]CC1[N+](=O)[O-] + [H] | 415
- C-H: CCC1CCC[CH]C1[N+](=O)[O-] + [H] | 419
- C-H: CCC1CCCC[C]1[N+](=O)[O-] + [H] | 400
- C-N: CCC1[CH]CCCC1 + O=[N+][O-] | 266

## NC(=O)c1cccc([N+](=O)[O-])n1

- C-N: [NH2] + O=[C]c1cccc([N+](=O)[O-])n1 | 447
- C-C: N[C]=O + O=[N+]([O-])c1ccc[c]n1 | 424
- N-H: [NH]C(=O)c1cccc([N+](=O)[O-])n1 + [H] | 492
- C-H: NC(=O)c1[c]ccc([N+](=O)[O-])n1 + [H] | 488
- C-H: NC(=O)c1c[c]cc([N+](=O)[O-])n1 + [H] | 475
- C-H: NC(=O)c1cc[c]c([N+](=O)[O-])n1 + [H] | 485
- C-N: NC(=O)c1ccc[c]n1 + O=[N+][O-] | 280

## CCc1csc(S(C)(=O)=O)n1

- C-C: [CH3] + [CH2]c1csc(S(C)(=O)=O)n1 | 333
- C-C: [CH2]C + CS(=O)(=O)c1n[c]cs1 | 448
- C-S: CCc1cs[c]n1 + C[S](=O)=O | 326
- C-S: CCc1csc([S](=O)=O)n1 + [CH3] | 308
- C-H: [CH2]Cc1csc(S(C)(=O)=O)n1 + [H] | 428
- C-H: C[CH]c1csc(S(C)(=O)=O)n1 + [H] | 371
- C-H: CCc1[c]sc(S(C)(=O)=O)n1 + [H] | 496
- C-H: [CH2]S(=O)(=O)c1nc(CC)cs1 + [H] | 438

## CC(=O)c1nc(C(N)=O)cc(C(N)=O)n1

- C-C: [CH3] + NC(=O)c1cc(C(N)=O)nc([C]=O)n1 | 366
- C-C: C[C]=O + NC(=O)c1cc(C(N)=O)n[c]n1 | 385
- C-C: CC(=O)c1n[c]cc(C(N)=O)n1 + N[C]=O | 409
- C-N: CC(=O)c1nc([C]=O)cc(C(N)=O)n1 + [NH2] | 441
- C-H: [CH2]C(=O)c1nc(C(N)=O)cc(C(N)=O)n1 + [H] | 401
- N-H: CC(=O)c1nc(C([NH])=O)cc(C(N)=O)n1 + [H] | 489
- C-H: CC(=O)c1nc(C(N)=O)[c]c(C(N)=O)n1 + [H] | 500